# Electron affinities of radicals (computed, isolated molecules, 298.15 K, ±0.6 kcal/mol)

| radical | anion | electron affinity (kcal/mol) |
| --- | --- | --- |
| CCc1ccc2c(c1)[N]C(C1CC1)=N2 | CCc1ccc2nc(C3CC3)[n-]c2c1 | 67.7 |